Geometry and vibrations (computed, gas phase, Å, at the energy minimum)

**CC(C)[C@@H]1N[C@H]1OC(=O)c1nc(CO)c2cncc(C(F)F)c2n1, C15H16F2N4O3**

40
CC(C)[C@@H]1N[C@H]1OC(=O)c1nc(CO)c2cncc(C(F)F)c2n1 C15H16F2N4O3
N -0.341 0.767 5.671
O 0.773 -4.020 2.717
C 0.413 -1.648 2.945
C 0.122 0.736 2.901
H 0.030 -2.096 -3.732
C -0.350 0.553 -3.307
C -0.112 3.244 2.816
H -0.925 1.582 -5.784
H 0.906 2.103 -3.871
H -2.221 0.481 -5.320
H -0.486 3.147 1.801
H 1.774 0.232 -2.771
C -0.271 -0.147 -4.636
H 1.255 -2.950 4.397
C 0.145 -0.447 3.657
C -0.359 1.905 4.929
N 0.323 0.732 1.554
C -0.131 1.951 3.576
H 0.764 -0.072 -4.988
H -1.310 0.503 -2.804
N 0.326 1.852 -3.078
F -0.845 4.180 3.471
H -1.117 0.039 -6.622
C 0.742 -0.514 -0.481
N 0.609 -1.637 1.650
O 0.695 0.694 -1.046
F 1.162 3.712 2.754
C -0.092 -0.363 5.048
H 0.842 -3.610 1.843
C 0.487 -2.993 3.618
C 0.544 -0.437 1.016
H -0.075 -1.258 5.658
C -1.183 0.531 -5.652
C 0.836 0.665 -2.453
H -1.651 -1.727 -4.119
O 0.913 -1.549 -1.068
C -0.621 -1.621 -4.465
H -0.574 2.814 5.472
H -0.531 -2.152 -5.412
H -0.470 -3.182 4.117

Frequencies (harmonic, cm-1): 2, 26, 30, 43, 45, 50, 81, 86, 95, 115, 140, 153, 176, 187, 215, 226, 238, 263, 271, 288, 294, 321, 340, 347, 404, 411, 436, 459, 478, 504, 518, 532, 552, 559, 582, 611, 624, 676, 712, 780, 805, 820, 836, 845, 879, 894, 918, 927, 934, 935, 965, 974, 979, 991, 1014, 1029, 1049, 1092, 1098, 1101, 1128, 1138, 1142, 1160, 1190, 1201, 1208, 1228, 1247, 1254, 1275, 1290, 1303, 1320, 1324, 1340, 1348, 1382, 1384, 1397, 1407, 1409, 1420, 1426, 1426, 1452, 1479, 1487, 1494, 1499, 1505, 1512, 1522, 1545, 1610, 1632, 1648, 1794, 3006, 3008, 3031, 3033, 3035, 3104, 3108, 3115, 3124, 3138, 3140, 3168, 3175, 3210, 3513, 3695
Zero-point energy: 8.374 eV
Entropy at 298.15 K (vibrations below 60 cm^-1 counted as 60): 662.4 J/(mol K)
Rotational constants (GHz): 0.325, 0.131, 0.098

**CC(C)[C@@H]1N[C@@H]2[C@@H](Cl)CN[C@@H](C(C)(C)C)C[C@H]2O1, C14H27ClN2O**

45
CC(C)[C@@H]1N[C@@H]2[C@@H](Cl)CN[C@@H](C(C)(C)C)C[C@H]2O1 C14H27ClN2O
C -1.169 1.419 -0.709
H -0.843 -1.532 0.599
C -2.883 3.035 -1.578
C -0.440 -1.762 -1.487
H -3.505 3.896 -1.334
H -3.785 1.210 0.303
H 0.369 1.858 0.733
H 3.055 -4.144 1.025
H -3.542 2.286 -2.018
C -1.407 3.721 0.279
C 3.228 -2.060 1.569
H -2.088 4.563 0.411
C 1.750 -1.720 1.450
H -0.597 4.043 -0.377
C 0.695 -0.130 0.104
H 0.749 -3.292 0.584
C -0.248 1.009 0.438
H 3.598 -1.483 2.421
C -1.102 -0.563 -2.153
C 4.007 -1.659 0.326
H -2.163 3.343 -2.338
H 0.410 -2.096 -2.078
H 2.815 -3.841 2.752
C -2.167 2.535 -0.318
H 3.678 -2.243 -0.533
H -1.742 -0.923 -2.957
H -2.745 1.735 1.624
H 1.253 -1.959 2.403
C 3.390 -3.544 1.873
H 5.072 -1.836 0.474
N 1.104 -2.381 0.322
H 4.435 -3.790 2.059
H -0.838 0.708 1.305
H -0.985 3.483 1.254
C -3.208 2.049 0.690
H -2.726 0.549 -1.694
H -0.304 0.032 -2.617
Cl -1.562 -3.171 -1.449
O 1.574 -0.330 1.210
H 1.295 0.111 -0.783
H -0.533 1.848 -1.503
C 0.023 -1.485 -0.071
H -3.899 2.861 0.920
N -1.882 0.250 -1.232
H 3.863 -0.603 0.101

Frequencies (harmonic, cm-1): 17, 43, 56, 60, 80, 102, 150, 166, 192, 207, 215, 231, 238, 250, 253, 262, 282, 299, 323, 335, 346, 356, 380, 387, 417, 449, 462, 493, 524, 557, 588, 606, 655, 701, 708, 765, 802, 832, 862, 884, 921, 931, 941, 947, 953, 955, 962, 976, 995, 1012, 1024, 1037, 1044, 1051, 1082, 1098, 1121, 1130, 1137, 1164, 1179, 1185, 1191, 1219, 1227, 1234, 1254, 1263, 1284, 1299, 1307, 1316, 1319, 1333, 1360, 1363, 1371, 1380, 1382, 1390, 1400, 1403, 1406, 1410, 1415, 1424, 1434, 1435, 1444, 1482, 1485, 1487, 1488, 1492, 1494, 1499, 1501, 1512, 1513, 1525, 1527, 1529, 2902, 2935, 2962, 2980, 3010, 3025, 3027, 3029, 3035, 3036, 3040, 3051, 3097, 3098, 3099, 3099, 3104, 3104, 3106, 3110, 3112, 3116, 3121, 3123, 3125, 3538, 3588
Zero-point energy: 11.020 eV
Entropy at 298.15 K (vibrations below 60 cm^-1 counted as 60): 592.3 J/(mol K)
Rotational constants (GHz): 0.554, 0.230, 0.180

**CC(C)[C@@H]1N[C@H]2[C@@H](Cl)CN[C@H](C(C)(C)C)C[C@H]2O1, C14H27ClN2O**

45
CC(C)[C@@H]1N[C@H]2[C@@H](Cl)CN[C@H](C(C)(C)C)C[C@H]2O1 C14H27ClN2O
O 1.613 0.674 -0.597
H 2.939 -1.228 2.734
C 3.707 -1.091 1.971
H 1.692 -1.699 -2.510
H -4.307 1.951 -0.911
C 0.839 0.095 -1.645
C -0.053 -2.345 -1.516
H -1.324 2.979 -0.418
H -1.426 -3.167 -0.118
H 1.236 0.500 -2.578
C -1.365 0.194 -0.261
Cl 0.544 -4.034 -1.665
H 4.091 1.620 2.186
C 1.162 -1.425 -1.599
H -0.665 0.297 0.583
H 2.388 1.279 2.487
H -1.174 0.117 -2.396
H -3.994 1.524 1.562
H 4.050 0.102 0.210
C -3.445 1.338 -1.178
H -3.804 0.364 -1.510
C 1.994 -0.361 0.308
C -0.885 -2.231 -0.247
H -3.969 -0.132 0.996
H -0.205 -2.122 0.608
C 3.293 0.005 0.996
N 2.068 -1.584 -0.460
N -1.883 -1.172 -0.346
H -2.686 0.458 2.071
H -2.542 -1.319 0.404
H 4.633 -0.817 2.476
H -2.717 3.258 0.617
C -2.515 1.193 0.025
C -1.917 2.553 0.390
H -2.943 1.822 -2.016
H 3.014 -1.705 -0.798
H 1.207 -0.466 1.067
H 3.855 -2.048 1.474
H -0.601 1.614 -1.690
H -0.698 -2.190 -2.378
C 3.152 1.344 1.709
C -3.333 0.722 1.232
C -0.617 0.534 -1.553
H -1.276 2.473 1.269
H 2.867 2.131 1.015

Frequencies (harmonic, cm-1): 44, 50, 60, 78, 86, 124, 141, 176, 188, 213, 215, 227, 239, 248, 258, 280, 285, 306, 319, 337, 347, 379, 385, 399, 422, 450, 456, 477, 508, 538, 582, 602, 703, 744, 760, 782, 802, 824, 878, 886, 901, 909, 935, 937, 948, 952, 954, 961, 977, 992, 1015, 1038, 1039, 1050, 1078, 1097, 1113, 1128, 1154, 1160, 1180, 1188, 1194, 1216, 1222, 1229, 1246, 1261, 1273, 1283, 1306, 1318, 1336, 1339, 1350, 1358, 1364, 1374, 1384, 1389, 1399, 1402, 1407, 1411, 1422, 1429, 1432, 1434, 1471, 1483, 1487, 1495, 1495, 1496, 1497, 1505, 1508, 1512, 1512, 1523, 1525, 1540, 2951, 2981, 2989, 3019, 3021, 3030, 3032, 3033, 3036, 3038, 3051, 3078, 3096, 3097, 3100, 3103, 3103, 3103, 3106, 3107, 3108, 3119, 3123, 3125, 3136, 3535, 3561
Zero-point energy: 11.042 eV
Entropy at 298.15 K (vibrations below 60 cm^-1 counted as 60): 586.0 J/(mol K)
Rotational constants (GHz): 0.424, 0.305, 0.211

**CC(C)[C@@H]1N[C@@H]2C[C@H](Cl)[C@@H](N(C)C)[C@]2(N)[C@H]1F, C12H23ClFN3**

40
CC(C)[C@@H]1N[C@@H]2C[C@H](Cl)[C@@H](N(C)C)[C@]2(N)[C@H]1F C12H23ClFN3
H 0.813 0.082 -3.046
H -2.471 1.042 -2.561
N -2.202 0.079 -0.709
Cl -1.924 3.149 0.749
H -3.796 -0.985 0.107
H 2.095 1.478 -1.427
H -0.739 -0.265 -2.756
H 2.605 1.235 0.922
C -0.989 0.792 -0.335
C 2.037 -1.431 1.652
H 3.219 -3.023 0.760
C -3.002 -0.318 0.442
H -3.459 0.535 0.957
H -2.382 -0.861 1.154
H 2.892 -1.024 2.203
C 1.300 1.378 -0.678
C 0.794 -1.002 -0.590
H -3.554 1.629 -1.284
H -3.815 0.038 -2.015
H 2.440 -3.461 2.283
H 0.800 3.104 0.526
H 0.576 -0.220 2.703
N 1.762 0.794 0.579
N -0.005 0.401 -2.542
C -0.944 2.313 -0.497
H 0.956 -1.757 3.490
C 2.316 -2.900 1.358
H 0.770 3.437 -1.208
H -0.072 -1.738 2.067
F 1.288 -1.779 -1.637
C 0.541 2.693 -0.448
C 0.259 0.342 -1.120
H 0.004 -1.591 -0.125
H -1.379 2.608 -1.445
C 1.951 -0.638 0.349
C -3.049 0.743 -1.691
C 0.800 -1.270 2.528
H -0.785 0.580 0.716
H 1.489 -3.348 0.804
H 2.861 -0.842 -0.235

Frequencies (harmonic, cm-1): 31, 54, 67, 85, 103, 122, 151, 174, 224, 228, 238, 247, 255, 268, 277, 289, 292, 317, 339, 348, 365, 388, 411, 434, 464, 484, 525, 542, 581, 592, 634, 734, 799, 812, 826, 855, 896, 923, 933, 950, 964, 980, 999, 1016, 1031, 1047, 1070, 1075, 1081, 1088, 1107, 1124, 1132, 1144, 1162, 1179, 1192, 1196, 1203, 1217, 1225, 1258, 1268, 1305, 1306, 1320, 1324, 1332, 1346, 1353, 1366, 1370, 1378, 1396, 1406, 1410, 1421, 1426, 1445, 1454, 1477, 1486, 1494, 1496, 1500, 1510, 1511, 1516, 1520, 1533, 1660, 2955, 2972, 2982, 2983, 3009, 3030, 3033, 3071, 3076, 3076, 3081, 3091, 3101, 3106, 3115, 3118, 3125, 3127, 3137, 3148, 3486, 3540, 3567
Zero-point energy: 9.609 eV
Entropy at 298.15 K (vibrations below 60 cm^-1 counted as 60): 561.7 J/(mol K)
Rotational constants (GHz): 0.612, 0.307, 0.295

**CC(C)[C@@H]1N[C@@H]2C[C@H](Cl)[C@H](N(C)C)[C@@]2(N)[C@H]1F, C12H23ClFN3**

40
CC(C)[C@@H]1N[C@@H]2C[C@H](Cl)[C@H](N(C)C)[C@@]2(N)[C@H]1F C12H23ClFN3
H 2.031 0.587 -0.939
H 0.962 1.724 -0.391
H 2.593 -1.531 2.176
N 1.053 0.796 -0.784
H 1.627 -2.690 -2.701
H 0.812 -2.150 0.857
H 2.136 -3.896 -0.082
H -3.048 0.546 -2.004
H -3.720 2.171 -2.096
H -2.531 0.482 0.957
H -1.158 -0.330 -1.385
C 2.797 -3.105 -0.469
C 1.663 0.459 2.056
H 0.309 -2.916 -1.532
C -2.211 1.960 -0.562
H -3.496 2.909 0.894
H -1.057 1.771 2.165
C -3.351 1.408 -1.411
N -0.639 1.432 1.309
C -1.015 -0.323 -0.309
H -0.245 -0.503 2.082
H 3.547 -2.876 0.284
H 3.309 -3.484 -1.351
Cl 3.971 -0.291 0.789
C 2.368 -0.774 1.431
H 2.118 1.373 1.680
N 2.052 -1.906 -0.825
C 1.392 -1.365 0.343
F -1.569 -1.499 0.199
H 0.631 -1.311 -2.240
H -4.184 1.100 -0.775
C 1.093 -2.224 -1.874
C 0.253 0.307 1.529
H 1.740 0.458 3.141
C -2.683 3.181 0.217
C 0.449 -0.194 0.101
C -1.684 0.890 0.391
H -3.058 3.948 -0.459
H -1.385 2.255 -1.215
H -1.874 3.613 0.804

Frequencies (harmonic, cm-1): 44, 62, 70, 106, 123, 140, 171, 182, 201, 215, 242, 250, 256, 272, 285, 291, 302, 320, 324, 365, 371, 386, 400, 440, 474, 494, 520, 552, 610, 622, 633, 698, 766, 811, 870, 883, 891, 905, 921, 933, 954, 970, 973, 994, 1015, 1039, 1040, 1062, 1070, 1102, 1114, 1127, 1131, 1160, 1169, 1181, 1190, 1201, 1210, 1219, 1245, 1261, 1270, 1287, 1299, 1305, 1312, 1324, 1328, 1342, 1355, 1369, 1373, 1396, 1403, 1421, 1426, 1427, 1442, 1443, 1475, 1495, 1499, 1501, 1501, 1502, 1511, 1513, 1522, 1524, 1629, 2926, 2942, 2956, 2958, 2991, 3023, 3031, 3042, 3078, 3090, 3091, 3098, 3105, 3115, 3117, 3124, 3134, 3137, 3140, 3143, 3497, 3546, 3594
Zero-point energy: 9.602 eV
Entropy at 298.15 K (vibrations below 60 cm^-1 counted as 60): 555.7 J/(mol K)
Rotational constants (GHz): 0.760, 0.285, 0.241

**CC(C)[C@@H]1N[C@@H]2CO[C@@H](Cl)[C@H](NN)[C@@]2(C(=O)O)O1, C10H18ClN3O4**

36
CC(C)[C@@H]1N[C@@H]2CO[C@@H](Cl)[C@H](NN)[C@@]2(C(=O)O)O1 C10H18ClN3O4
H 1.397 -0.117 2.842
H -0.381 -2.073 -2.401
H 2.209 2.064 2.387
C -0.769 2.533 -1.341
C -0.363 -2.661 -1.483
N 2.052 1.402 1.636
H 2.148 -0.618 0.496
H -1.515 -4.260 0.417
H -0.064 2.406 -2.160
O 2.236 -0.578 -0.489
O -0.258 3.455 -0.363
H -1.662 1.546 0.261
N 2.101 0.055 2.129
O -0.296 -0.518 0.650
C -1.458 -3.211 0.702
C -1.025 1.257 -0.582
Cl 1.428 4.317 1.335
H 3.016 -0.070 2.541
H -0.033 1.850 1.793
C 0.231 0.664 0.058
H -0.432 -3.709 -1.772
C -1.504 -2.319 -0.533
C 1.293 0.213 -0.972
O 1.235 0.494 -2.145
C 0.918 3.011 0.240
N -1.656 0.096 -1.183
H 0.602 -2.506 -1.003
C -1.523 -0.863 -0.107
H -2.287 -2.998 1.378
H -2.457 -2.480 -1.046
H -0.527 -3.054 1.245
H -2.341 -0.698 0.599
H 1.724 2.889 -0.489
C 0.758 1.705 1.044
H -1.102 -0.201 -1.981
H -1.693 2.976 -1.702

Frequencies (harmonic, cm-1): 53, 60, 82, 94, 111, 136, 180, 184, 208, 224, 228, 248, 255, 267, 281, 320, 327, 338, 368, 377, 416, 432, 434, 470, 494, 532, 555, 604, 652, 659, 702, 775, 795, 805, 858, 874, 886, 926, 935, 943, 978, 980, 991, 997, 1034, 1065, 1067, 1089, 1107, 1123, 1132, 1149, 1150, 1191, 1207, 1213, 1221, 1232, 1244, 1259, 1305, 1310, 1320, 1343, 1345, 1356, 1369, 1372, 1385, 1397, 1410, 1414, 1431, 1453, 1480, 1496, 1496, 1504, 1506, 1519, 1520, 1525, 1656, 1803, 2989, 3020, 3032, 3036, 3043, 3045, 3054, 3090, 3112, 3113, 3120, 3131, 3154, 3248, 3430, 3493, 3504, 3571
Zero-point energy: 8.209 eV
Entropy at 298.15 K (vibrations below 60 cm^-1 counted as 60): 548.6 J/(mol K)
Rotational constants (GHz): 0.687, 0.283, 0.254